Electron affinities of radicals (calculated, gas phase, 298.15 K, from a machine-learned potential, ±3 kJ/mol)

radical                         anion                           electron affinity (kJ/mol)
O=C1[CH]CC(Cc2ccccc2)CC1        O=C1[CH-]CC(Cc2ccccc2)CC1       162
O=C1[CH]CC(CO)CC1c1ccccc1       O=C1[CH-]CC(CO)CC1c1ccccc1      192
O=C1CCC(Cc2ccccc2)C[C]1Br       O=C1CCC(Cc2ccccc2)C[C-]1Br      197
O=C1[CH]CC(Cc2ccccc2)CC1Br      O=C1[CH-]CC(Cc2ccccc2)CC1Br     200
O=C1CCC(CO)C[C]1c1ccccc1        O=C1CCC(CO)C[C-]1c1ccccc1       209
O=C1[CH]CC(CO)CC1[N+](=O)[O-]   O=C1[CH-]CC(CO)CC1[N+](=O)[O-]  233
[O]CC1CCC(=O)C(c2ccccc2)C1      O=C1CCC(C[O-])CC1c1ccccc1       237
[O]CC1CCC(=O)C([N+](=O)[O-])C1  O=C1CCC(C[O-])CC1[N+](=O)[O-]   278